Calculated positions (Å), relaxed positions (Å), forces (eV/Å, ±0.009) and work on the way back, half of force times distance (eV), a distorted molecule. Atoms in the order of the SMILES, hydrogens last

C#CC[C@H](Cl)CC#CC

atom x y z x0 y0 z0 Fx Fy Fz work
C1 1.01 -3.14 0.33 1.08 -3.17 0.28 12.21 -9.75 0.93 0.55
C2 0.19 -2.39 0.23 0.13 -2.42 0.22 -10.22 7.94 -0.49 0.19
C3 -1.00 -1.55 0.27 -1.00 -1.49 0.19 4.26 4.14 -4.22 0.29
C4 -0.95 -0.46 1.27 -0.93 -0.52 1.36 0.68 -3.31 5.50 0.35
Cl5 -2.37 0.42 1.40 -2.43 0.47 1.36 -2.17 1.51 -0.47 0.11
C6 0.29 0.32 1.31 0.30 0.39 1.33 -1.50 5.48 -0.21 0.18
C7 0.44 1.22 0.07 0.41 1.16 0.10 -1.16 -8.86 15.28 0.51
C8 0.53 1.73 -0.89 0.50 1.79 -0.93 1.23 8.86 -15.22 0.55
C9 0.60 2.56 -2.17 0.60 2.56 -2.17 -1.21 0.89 2.95 0.00
H10 1.97 -3.79 0.36 1.90 -3.83 0.31 -2.53 1.51 -0.02 0.06
H11 -1.03 -0.94 -0.82 -0.99 -0.92 -0.74 0.36 -1.29 2.47 0.09
H12 -1.87 -2.00 0.16 -1.93 -2.05 0.24 -4.10 -2.70 0.35 0.20
H13 -0.89 -0.97 2.48 -0.94 -1.07 2.30 -0.12 0.69 -3.40 0.27
H14 0.31 0.93 2.31 0.26 1.06 2.19 -0.19 -0.62 -1.98 0.08
H15 1.04 -0.32 1.41 1.17 -0.25 1.45 3.26 -2.44 -0.04 0.13
H16 1.60 2.83 -2.38 1.63 2.84 -2.36 1.29 0.36 -0.05 0.02
H17 0.27 2.02 -2.99 0.24 1.97 -3.01 -0.84 -0.77 -1.16 0.04
H18 0.01 3.54 -2.04 0.00 3.46 -2.11 0.76 -1.63 -0.22 0.07

Sum of the work: 3.72 eV. Energy above the relaxed shape: 3.67 eV